Computed reaction thermochemistry (isolated molecules, 298.15 K, ±0.03 eV)

reaction: type | reaction enthalpy (eV) | Gibbs energy of reaction (eV)
C=CCC(=O)OCC#N + 1,3-butadiene, C=CC=C -> N#CCOC(=O)CC1CC=CCC1: Diels-Alder reaction with 1,3-butadiene | -1.779 | -1.116
O=CCCCc1ccccc1 + methane, C -> CCCC=O + toluene, Cc1ccccc1: exchange of groups with methane | 0.149 | 0.003
CS(=O)(=O)c1ccc2cccc(N)c2c1 + chlorine, ClCl -> CS(=O)(=O)c1ccc2c(Cl)ccc(N)c2c1 + hydrogen chloride, Cl: chlorination of the aromatic ring | -1.233 | -1.209